## Calculated electron affinities of radicals (gas phase, 298.15 K, from a machine-learned potential, ±1.9 kJ/mol)

| radical | anion | electron affinity (kJ/mol) |
| --- | --- | --- |
| N[C](O)C(=O)NCS | N[C-](O)C(=O)NCS | 114 |
| [NH]C(O)C(=O)NCS | [NH-]C(O)C(=O)NCS | 186 |
| NC(O)C(=O)NC[S] | NC(O)C(=O)NC[S-] | 254 |
| NC([O])C(=O)NCS | NC([O-])C(=O)NCS | 279 |
| NC(O)C(=O)[N]CS | NC(O)C(=O)[N-]CS | 339 |